**Geometry (computed, gas phase, Å, at the energy minimum)**

15
C5H6N2O2
H 0.7600 2.2969 0.5308
C -0.3205 0.5551 -0.1508
C 0.7462 1.2187 0.4637
C -2.3930 0.6047 -1.2542
N 1.7647 0.5425 0.9797
O -1.3140 1.3135 -0.6509
H -2.8735 -0.0526 -0.5327
O 2.7427 -1.4963 1.3982
H 0.6411 -2.5187 0.2118
H 3.3596 -0.8592 1.7730
H -3.0841 1.3689 -1.5918
H -2.0428 0.0086 -2.0940
C 0.6604 -1.4406 0.2770
C 1.7191 -0.7801 0.8835
N -0.3660 -0.7613 -0.2432

Structure: COc1cnc(O)cn1

18
C6H8N2O2
H 0.5167 -3.2730 -3.0637
C -0.0374 0.7942 1.0613
H -1.6364 2.7906 1.7663
H -0.5075 3.2778 3.0603
H 0.8908 -0.8720 2.0651
H 0.0391 -3.4358 -1.3516
C 0.5956 -2.8405 -2.0725
N -0.5331 1.2844 -0.0647
N 0.5306 -1.2858 0.0660
C 0.4943 -0.4923 1.1343
H -0.8977 0.8692 -2.0626
C -0.5932 2.8415 2.0712
H -0.0437 3.4354 1.3438
O 0.0401 -1.5338 -2.1872
C 0.0381 -0.7943 -1.0608
H 1.6363 -2.7927 -1.7590
O -0.0346 1.5362 2.1862
C -0.4979 0.4907 -1.1327

Structure: COc1cnc(OC)cn1

18
C5H7N3O2S
C 0.3752 1.6782 0.4625
H 1.0949 2.4433 0.7267
S 0.3137 -2.1953 0.4506
H -2.1695 3.5124 -0.5309
N -1.3201 3.3303 -0.0266
H 2.5109 -1.5848 -0.0930
C 1.8042 -2.3105 -0.4842
O 0.6393 -2.4111 1.8264
N -1.8101 1.1009 -0.3304
C -0.1568 -0.5031 0.2360
C -0.9227 2.0273 0.0200
N 0.7512 0.4224 0.5720
C -1.4186 -0.1732 -0.2219
H -2.1210 -0.9424 -0.5078
O -0.6995 -2.9863 -0.1856
H -0.6200 4.0476 -0.0470
H 1.5806 -2.1309 -1.5316
H 2.1684 -3.3244 -0.3352

Structure: CS(=O)(=O)c1cnc(N)cn1